Computed forces (eV/Å, ±0.009) and positions (Å), distorted molecules. Atoms in the order of the SMILES, hydrogens last

C=CO[C@H](O)C=C:

Energy above the relaxed shape: 0.375 eV

atom  Fx (eV/Å)  Fy (eV/Å)  Fz (eV/Å)  x (Å)   y (Å)   z (Å)
C1    -1.077     0.616      0.834      1.277   1.678   -1.436
C2    1.054      1.040      -0.617     0.284   1.756   -0.529
O3    -0.310     -1.145     0.329      -0.311  0.759   0.131
C4    0.063      0.606      -0.078     0.210   -0.554  -0.059
O5    2.597      0.488      0.080      -0.062  -1.040  -1.342
C6    -2.421     0.548      2.433      -0.382  -1.439  0.972
C7    3.860      1.158      -4.212     -1.329  -1.085  1.937
H8    0.384      -0.943     -0.308     1.619   0.769   -1.836
H9    0.052      0.344      -0.116     1.691   2.585   -1.818
H10   0.149      -0.317     -0.164     -0.107  2.718   -0.189
H11   -0.398     0.090      -0.032     1.311   -0.526  0.018
H12   -2.520     -0.463     -0.139     -0.963  -1.207  -1.399
H13   0.244      -0.636     -0.107     -0.067  -2.454  0.913
H14   -0.609     0.329      0.315      -1.524  -0.038  1.991
H15   -1.067     -1.715     1.782      -1.625  -1.772  2.623

C#CCC(=O)CCN:

Energy above the relaxed shape: 1.478 eV

atom  Fx (eV/Å)  Fy (eV/Å)  Fz (eV/Å)  x (Å)   y (Å)   z (Å)
C1    4.297      -9.682     6.004      0.688   2.074   -2.673
C2    -3.195     6.201      -3.318     1.173   1.022   -2.080
C3    -0.476     0.785      0.204      1.511   -0.133  -1.275
C4    -6.056     2.443      -4.093     0.917   -0.180  0.114
O5    4.028      -2.196     4.922      1.455   -0.536  1.054
C6    -1.182     -1.904     -1.698     -0.595  0.247   0.231
C7    4.202      -0.467     -1.134     -1.278  -0.157  1.574
N8    -0.198     -0.360     2.565      -1.241  -1.642  1.656
H9    -1.477     3.758      -2.750     0.384   2.810   -3.227
H10   2.459      0.038      0.194      2.527   -0.165  -1.102
H11   -0.649     -1.142     -0.504     1.302   -1.019  -1.809
H12   1.180      1.061      1.484      -1.178  -0.308  -0.636
H13   0.043      0.350      0.022      -0.695  1.301   0.010
H14   -0.680     -0.503     0.198      -0.646  0.379   2.315
H15   -1.872     0.491      0.107      -2.249  0.201   1.582
H16   0.959      0.239      -1.651     -1.817  -1.892  2.522
H17   -1.385     0.887      -0.551     -0.277  -1.986  1.927

NC(=O)C[C@H](Br)C(F)(F)F:

Energy above the relaxed shape: 3.577 eV

atom  Fx (eV/Å)  Fy (eV/Å)  Fz (eV/Å)  x (Å)   y (Å)   z (Å)
N1    0.683      0.989      -0.896     0.351   -1.398  2.281
C2    1.288      0.719      -3.019     0.242   -0.217  1.710
O3    -0.484     1.266      1.098      0.012   0.814   2.267
C4    -4.852     -3.855     1.638      0.523   -0.223  0.177
C5    1.487      -15.611    -9.054     -0.563  0.643   -0.415
Br6   -0.078     -0.174     0.455      -2.331  -0.044  -0.471
C7    0.283      -1.749     -4.893     -0.136  0.860   -1.966
F8    -2.860     -0.797     0.953      1.124   1.466   -2.136
F9    0.185      1.727      2.701      -0.009  -0.357  -2.756
F10   1.819      -0.056     3.029      -1.057  1.488   -2.861
H11   -0.068     -1.897     -0.591     0.348   -2.183  1.723
H12   -0.786     -0.892     3.258      0.094   -1.325  3.191
H13   2.787      1.028      -0.697     1.471   0.041   -0.058
H14   0.728      2.280      0.055      0.304   -1.342  -0.139
H15   -0.130     17.021     5.963      -0.547  1.455   -0.200

COCC/C(=N/O)C(C)C:

Energy above the relaxed shape: 0.843 eV

atom  Fx (eV/Å)  Fy (eV/Å)  Fz (eV/Å)  x (Å)   y (Å)   z (Å)
C1    -0.012     -0.027     0.002      2.750   -0.080  3.095
O2    -0.018     0.010      0.008      2.365   -0.131  1.743
C3    0.013      0.001      -0.050     0.994   0.175   1.589
C4    0.038      -0.029     -0.100     0.682   0.092   0.111
C5    1.551      -0.259     0.361      -0.753  0.353   -0.237
N6    0.926      -0.453     -1.324     -1.514  0.705   0.730
O7    -4.268     2.175      5.892      -2.766  0.828   0.148
C8    0.079      0.017      -0.072     -1.231  0.127   -1.650
C9    0.043      -0.044     0.029      -0.157  0.429   -2.689
C10   0.011      -0.013     0.033      -1.732  -1.313  -1.781
H11   -0.003     0.016      0.006      2.598   0.920   3.513
H12   0.012      0.010      -0.003     2.181   -0.798  3.695
H13   0.004      0.000      0.001      3.806   -0.331  3.144
H14   0.005      0.014      0.009      0.780   1.176   1.975
H15   -0.005     -0.016     0.007      0.379   -0.532  2.155
H16   0.028      -0.003     0.000      0.956   -0.904  -0.248
H17   0.033      -0.004     0.006      1.323   0.792   -0.427
H18   1.490      -1.401     -4.674     -3.272  1.159   1.126
H19   0.089      -0.022     -0.104     -2.075  0.794   -1.814
H20   0.007      0.014      -0.002     0.687   -0.257  -2.606
H21   0.004      0.008      0.001      0.221   1.447   -2.594
H22   -0.015     -0.002     0.000      -0.574  0.317   -3.689
H23   -0.004     0.004      -0.016     -2.105  -1.493  -2.789
H24   -0.001     -0.006     -0.004     -2.535  -1.508  -1.073
H25   -0.006     0.009      -0.008     -0.922  -2.021  -1.592